**Computed proton affinities of Brc1csc(Br)n1 (isolated molecules, 298.15 K, machine-learned potential, ±0.019 eV)**

ion formed: atom; proton affinity (eV)
- Brc1csc(Br)[nH+]1: N; 9.012